Reaction enthalpies from bond strengths, computed (isolated molecules, 298.15 K, bond dissociation enthalpies in kJ/mol, ±2 kJ/mol)

O=CCC=NCC1CC1 + chloromethane (CCl) → CC=NCC1CC1 + O=CCCl; broken C-C in O=CCC=NCC1CC1 344.6, C-Cl in chloromethane (CCl) 349.7; formed C-C in CC=NCC1CC1 379.7, C-Cl in O=CCCl 312.3; ΔH 694.3 - 692.0 = 2.3 kJ/mol

O=CCC=NCS + hydrogen bromide (Br) → O=CCBr + C=NCS; broken C-C in O=CCC=NCS 348.2, Br-H in hydrogen bromide (Br) 364.7; formed C-Br in O=CCBr 256.4, C-H in C=NCS 408.8; ΔH 712.9 - 665.2 = 47.7 kJ/mol

O=CCC=NC[N+](=O)[O-] + water (O) → O=CCC=NO + nitromethane (C[N+](=O)[O-]); broken N-C in O=CCC=NC[N+](=O)[O-] 310.0, O-H in water (O) 496.4; formed N-O in O=CCC=NO 263.0, C-H in nitromethane (C[N+](=O)[O-]) 422.7; ΔH 806.4 - 685.7 = 120.7 kJ/mol

O=CCN=CCBr + methane (C) → bromomethane (CBr) + CC=NCC=O; broken Br-C in O=CCN=CCBr 244.0, C-H in methane (C) 438.0; formed Br-C in bromomethane (CBr) 293.5, C-H in CC=NCC=O 381.2; ΔH 682.0 - 674.7 = 7.3 kJ/mol

O=CCN=CCC1CC1 + hydrogen sulfide (S) → O=CS + CN=CCC1CC1; broken C-C in O=CCN=CCC1CC1 296.9, S-H in hydrogen sulfide (S) 380.5; formed C-S in O=CS 309.2, C-H in CN=CCC1CC1 372.5; ΔH 677.4 - 681.7 = -4.3 kJ/mol